# Acidities of O=C1CC1C1CC1, computed (isolated molecules, 298.15 K, ±1.8 kJ/mol)

ion formed: atom, deprotonation enthalpy (kJ/mol)
O=C1[CH-]C1C1CC1: C, 1528
O=C1C[C-]1C1CC1: C, 1535